## Conformers (computed, isolated molecules, atoms numbered as in the SMILES, hydrogens last, machine-learned potential, ±0.4 kJ/mol)

### N#Cc1cccc(/N=N/[C@@H]2CCC[C@@H]3CCC[C@H]4CCN[C@]342)n1

conformer: shape | energy above the lowest (kJ/mol)
1: C6-C7-N8-N9 -150°; N8-N9-C10-C11 -106° | 0.00
2: C6-C7-N8-N9 -26°; N8-N9-C10-C11 -107° | 1.58
3: C6-C7-N8-N9 16°; N8-N9-C10-C11 -107° | 1.79
4: C6-C7-N8-N9 147°; N8-N9-C10-C11 -104° | 2.99
5: C6-C7-N8-N9 33°; N8-N9-C10-C11 39° | 10.38

### N#Cc1cccc(/N=N/[C@@H]2CCC[C@H]3CCC[C@H]4CCN[C@]342)n1

1: C6-C7-N8-N9 22°; N8-N9-C10-C11 -105°; N9 on C10 equatorial; C15 on C14 axial; N21 on C22 axial; C18 on C22 equatorial; C13 on C14 equatorial; C19 on C18 equatorial; N21 on C22 equatorial; C10 on C22 axial | 0.00
2: C6-C7-N8-N9 -149°; N8-N9-C10-C11 -106°; N9 on C10 equatorial; C15 on C14 axial; N21 on C22 axial; C18 on C22 equatorial; C13 on C14 equatorial; C19 on C18 equatorial; N21 on C22 equatorial; C10 on C22 axial | 1.09
3: C6-C7-N8-N9 28°; N8-N9-C10-C11 33°; N9 on C10 equatorial; C15 on C14 axial; N21 on C22 axial; C18 on C22 equatorial; C13 on C14 equatorial; C19 on C18 equatorial; N21 on C22 equatorial; C10 on C22 axial | 2.15
4: C6-C7-N8-N9 -22°; N8-N9-C10-C11 -111° | 28.98

### CC(=O)N[N@@]1C[C@@H]1CCl

1: C1-C2-N4-N5 -162°; C2-N4-N5-C6 -138°; C6-C7-C8-Cl9 89° | 0.00
2: C1-C2-N4-N5 162°; C2-N4-N5-C6 74°; C6-C7-C8-Cl9 -151° | 2.07
3: C1-C2-N4-N5 179°; C2-N4-N5-C6 -35°; C6-C7-C8-Cl9 87° | 4.03
4: C1-C2-N4-N5 163°; C2-N4-N5-C6 74°; C6-C7-C8-Cl9 88° | 6.02
5: C1-C2-N4-N5 22°; C2-N4-N5-C6 177°; C6-C7-C8-Cl9 -156° | 6.32